# Conformers of O=[N+]([O-])[C@H](Cn1cnnc1)[C@@H]1CCCC[C@H]2COC[C@H]21 (calculated, gas phase, atoms numbered as in the SMILES, hydrogens last, from a machine-learned potential, ±0.1 kcal/mol)

conformer	shape	ΔE (kcal/mol)
1	O1-N2-C4-C5 -141°; N2-C4-C5-N6 178°; C4-C5-N6-C7 -68°; N2-C4-C11-C12 60°	0.00
2	O1-N2-C4-C5 35°; N2-C4-C5-N6 63°; C4-C5-N6-C7 81°; N2-C4-C11-C12 55°	0.15
3	O1-N2-C4-C5 -145°; N2-C4-C5-N6 66°; C4-C5-N6-C7 -92°; N2-C4-C11-C12 58°	0.15
4	O1-N2-C4-C5 -166°; N2-C4-C5-N6 74°; C4-C5-N6-C7 88°; N2-C4-C11-C12 -170°	1.13
5	O1-N2-C4-C5 -165°; N2-C4-C5-N6 -83°; C4-C5-N6-C7 -98°; N2-C4-C11-C12 -174°	1.86